Calculated positions (Å) and forces (eV/Å, ±0.009), a distorted molecule. Atoms in the order of the SMILES, hydrogens last

# O=C(CCCl)SCc1ccco1

Energy above the relaxed shape: 6.863 eV

O1: at (0.963, -0.779, 1.217); force (-0.417, -0.011, -0.371)
C2: at (1.019, -0.747, 0.038); force (2.209, 0.257, -4.471)
C3: at (1.581, -1.963, -1.038); force (2.129, 3.395, 0.662)
C4: at (2.687, -2.718, -0.280); force (-0.657, -2.270, -0.819)
Cl5: at (4.327, -1.953, -0.256); force (-1.061, -0.040, -0.033)
S6: at (0.889, 0.853, -1.159); force (0.546, -2.876, 1.134)
C7: at (0.488, 1.892, 0.147); force (-3.666, -2.167, 4.090)
C8: at (-1.152, 1.658, 0.515); force (21.474, 13.386, -21.666)
C9: at (-1.785, 1.257, 1.312); force (-15.394, -14.472, 19.396)
C10: at (-3.126, 1.181, 0.763); force (-1.380, 4.208, -1.060)
C11: at (-3.089, 2.163, -0.239); force (3.949, -4.064, 1.648)
O12: at (-1.663, 2.341, -0.603); force (-4.697, -0.673, 2.704)
H13: at (0.672, -2.420, -1.269); force (-1.120, -1.733, -0.091)
H14: at (2.009, -1.578, -2.106); force (-1.045, -0.230, 2.844)
H15: at (2.826, -3.720, -0.786); force (0.087, 1.134, 0.436)
H16: at (2.382, -2.981, 0.745); force (0.269, 0.583, -0.321)
H17: at (0.806, 2.852, -0.073); force (-0.161, 2.061, -0.229)
H18: at (0.832, 1.590, 1.151); force (1.146, -0.099, -0.731)
H19: at (-1.624, 0.442, 2.100); force (0.558, 1.960, -0.862)
H20: at (-3.985, 0.860, 1.320); force (-0.260, -0.080, -0.111)
H21: at (-3.748, 2.723, -0.730); force (-2.508, 1.732, -2.151)